Geometry, computed (gas phase, Å, at the energy minimum)

25
C7H12N2O3S
N -1.7203 -1.8506 0.9784
H 1.5410 1.8908 0.2438
H -1.4405 0.9496 1.0241
C -0.0910 -0.6356 -0.3180
C 0.6580 -1.2654 -1.4878
H 0.1196 -1.0992 -2.4203
H 0.7976 -1.7611 1.2995
C -1.0412 1.5328 0.1921
H 2.0128 0.3437 -1.9939
O -3.0050 -2.3937 0.9331
H 1.5903 3.4071 1.0956
H -3.1079 -2.7685 1.8108
O -0.8905 3.5760 1.3741
N 1.0631 2.6837 0.6417
C -0.2759 2.7014 0.7918
O -0.2776 0.7297 -0.6949
C 2.0396 -0.6300 -1.5119
C 0.8475 -0.7608 0.8795
C -1.4280 -1.2878 -0.1242
H 0.7356 -2.3382 -1.3084
H -2.1401 -1.2526 -0.9462
S 2.5199 -0.4238 0.2382
H 2.7728 -1.2594 -2.0085
H 0.6054 -0.0436 1.6619
H -1.8852 1.9555 -0.3506
SMILES: NC(=O)CO[C@@]1(/C=N/O)CCSC1

38
C12H15N5O6
O -1.2004 3.5301 2.1437
H 0.8578 -0.1774 2.3473
H 2.9239 -1.2945 -3.4419
C 3.0672 -2.6798 -0.7022
C -2.2477 3.0151 1.7875
N -3.0781 3.5795 0.8823
C -0.7648 -0.3774 1.1631
O 2.0231 -2.0549 0.0753
C 3.8674 -1.6795 -1.4521
H -1.9471 1.2944 2.9922
H -3.6542 1.8073 2.8802
N 5.0060 -1.0961 -0.8960
H 6.2694 0.3709 -1.7777
O 0.7290 1.4462 1.2978
H -2.7804 4.4144 0.4117
C 0.9373 -1.6997 -0.6101
H 3.6969 -3.1692 0.0330
H -1.3767 1.4128 0.1943
C -2.3054 -0.2373 -0.8217
C -1.8716 0.4825 0.4904
C -0.1701 -0.9954 -0.0689
C 5.4143 -0.2797 -1.8036
O 4.6605 -0.2519 -2.9252
H -3.0894 -1.9755 -0.1034
H -4.1704 -0.7712 -0.2398
N 0.7600 -1.9789 -1.8851
C 3.6697 -1.1564 -2.6834
O -3.0095 0.7602 1.2797
H -3.8544 3.0581 0.5200
N 0.0877 0.4111 2.0478
H -1.2153 -1.1350 1.8112
H -2.5961 0.4982 -1.5715
H 2.6195 -3.4144 -1.3678
C -2.7232 1.6727 2.3318
N -3.3809 -1.2092 -0.6984
O -0.5144 -1.4666 -2.2221
H 0.3640 2.2461 1.7006
C -1.0036 -0.8996 -1.1187
SMILES: NC(=O)CO[C@@H]1[C@H](N)c2onc(OCc3cocn3)c2[C@H]1NO

22
C6H12N2O2
H -2.4820 0.9584 1.0764
C -1.9879 0.4874 -0.9729
C 1.7325 -0.4334 0.7479
C -0.3931 0.5924 0.7778
H 1.9849 -0.2024 1.7871
H -1.7379 2.6343 -0.9760
H -0.7536 1.8163 -2.1951
H -2.0945 -0.7556 0.8520
C 2.4879 -1.6868 0.3605
O 0.3432 -0.6123 0.5876
H 0.7529 -2.5272 -0.3083
H 0.2426 2.4631 0.1989
C -1.8536 0.2537 0.5295
O 3.6831 -1.7779 0.5671
H -0.1866 0.9596 1.7875
H -3.0163 0.6225 -1.2992
H -1.5579 -0.3503 -1.5205
H 2.0921 0.3794 0.1131
N 1.7464 -2.6428 -0.2398
H 2.1879 -3.5090 -0.4826
N -0.0475 1.5906 -0.2098
C -1.1424 1.7400 -1.1812
SMILES: NC(=O)CO[C@@H]1CCCN1

22
C8H9ClN2O2
C -0.7831 -0.9474 -0.6527
C -2.4965 0.6688 -1.2016
C 2.2204 0.4845 0.4350
H 0.5514 -2.4612 -0.6161
H 0.6272 -1.3150 1.5060
O 1.4658 -0.3151 -0.4636
H -1.0307 -2.9491 -0.4788
N 1.0308 -0.7111 2.2047
H -2.8587 -1.4186 -0.8744
H -3.5306 0.9094 -1.3946
H 0.7473 -0.8050 3.1628
C -1.5332 1.6636 -1.2427
C 0.1685 0.0773 -0.6933
C -0.1949 1.3799 -0.9966
C -2.1124 -0.6360 -0.9116
Cl -1.9939 3.2912 -1.6121
N -0.3630 -2.2277 -0.2588
H 3.2546 0.1663 0.3261
H 0.5413 2.1675 -1.0469
H 2.1638 1.5438 0.1934
O 2.2905 1.1061 2.7161
C 1.8355 0.3277 1.8997
SMILES: NC(=O)COc1cc(Cl)ccc1N

31
C11H11N3O4S2
O 0.5284 -1.3808 -1.0000
C 1.3330 -0.6279 -0.2091
H 1.3891 -0.3455 -2.9575
O 2.8710 -3.1601 -3.0265
H -2.5748 -1.0409 3.1144
C -2.4208 2.3089 2.6290
S 2.2630 1.3558 1.0230
H -2.9446 1.0911 4.3177
C -2.4198 -0.0978 2.6103
H 0.2973 -3.1302 -1.9722
C 2.3477 -1.0580 0.6846
H 1.6228 -3.1521 -0.8073
S 0.0964 1.6886 -1.1078
C 2.1137 -2.2729 -2.6824
N 2.9167 -0.0979 1.3909
H -2.5841 3.2415 3.1493
C 1.1877 0.7386 -0.1386
H -1.8118 -1.0136 0.7582
C 1.1210 -2.5513 -1.5623
C -1.8084 1.1279 0.6340
N -1.3972 1.1325 -0.7348
O 0.2977 1.3313 -2.4766
H -1.5468 0.2508 -1.2110
C -2.0223 2.3313 1.2981
N 2.0562 -1.0482 -3.2366
C -1.9983 -0.0869 1.2861
H 2.6841 -0.8535 -3.9953
C -2.6251 1.0997 3.2858
H 2.6821 -2.0748 0.8242
H -1.8724 3.2627 0.7739
O 0.2185 3.0316 -0.6616
SMILES: NC(=O)COc1cnsc1S(=O)(=O)Nc1ccccc1

18
C4H5N5O4
C 0.7128 1.6936 -0.2134
N -1.5717 2.4508 0.1513
O 0.0380 0.4351 -0.0200
H -1.8333 1.4878 0.2571
H -2.2611 3.1750 0.2327
O 0.0845 3.9598 -0.2308
O -1.9503 -1.5603 0.4369
N 0.2821 -1.8748 0.0500
C 0.7922 -0.6298 -0.1086
O -1.1218 -3.6381 0.3991
H 1.1719 1.7200 -1.1989
C -1.0446 -2.3208 0.3140
H -0.2429 -4.0252 0.2590
C -0.2980 2.8161 -0.0969
N 2.3620 -2.0489 -0.3301
H 1.4844 1.8198 0.5426
N 1.3200 -2.7492 -0.0997
N 2.0757 -0.7109 -0.3442
SMILES: NC(=O)COc1nnnn1C(=O)O